Distorted molecules: computed positions (Å), relaxed positions (Å), forces (eV/Å, ±0.009) and work on the way back, half of force times distance (eV); atoms in the order of the SMILES, hydrogens last

# c1cncc(C2CC2)c1

atom  x (Å)   y (Å)   z (Å)   x0 (Å)  y0 (Å)  z0 (Å)  Fx (eV/Å)  Fy (eV/Å)  Fz (eV/Å)  work (eV)
C1    -2.080  -0.260  1.140   -2.053  -0.254  1.132   1.360      0.546      2.335      0.011
C2    -2.869  -0.239  0.098   -2.899  -0.279  0.030   -3.630     -0.734     -5.352     0.251
N3    -2.497  -0.161  -1.220  -2.465  -0.172  -1.227  2.783      0.315      0.281      0.042
C4    -1.113  -0.051  -1.468  -1.150  -0.038  -1.406  -1.904     -0.078     3.713      0.150
C5    -0.189  -0.014  -0.386  -0.208  0.001   -0.378  -1.671     -0.102     0.529      0.017
C6    1.276   0.137   -0.614  1.229   0.156   -0.701  -2.857     0.939      -5.153     0.300
C7    2.309   -0.553  0.053   2.276   -0.543  0.128   -2.769     0.887      4.780      0.229
C8    2.128   0.931   0.260   2.136   0.945   0.211   1.433      -0.832     -1.613     0.039
C9    -0.771  -0.072  0.922   -0.689  -0.113  0.924   4.753      -0.138     -0.567     0.197
H10   -2.417  -0.292  2.133   -2.457  -0.345  2.130   -0.687     -0.218     1.031      0.018
H11   -3.954  -0.399  0.132   -3.968  -0.387  0.159   0.424      0.248      0.515      0.005
H12   -0.737  0.079   -2.436  -0.819  0.047   -2.435  -0.039     -0.047     -1.486     0.002
H13   1.445   0.232   -1.754  1.438   0.236   -1.758  -0.144     0.130      1.890      -0.003
H14   3.077   -0.929  -0.398  3.134   -0.948  -0.386  4.366      -1.728     -2.783     0.124
H15   1.990   -1.134  0.879   1.922   -1.132  0.962   -0.200     -0.609     0.711      0.036
H16   1.717   1.360   1.085   1.687   1.363   1.100   -1.031     0.579      2.415      0.034
H17   2.843   1.535   -0.205  2.896   1.556   -0.249  0.854      0.823      -0.643     0.045
H18   -0.018  -0.046  1.755   -0.011  -0.090  1.768   -1.041     0.016      -0.606     -0.008

Sum of the work: 1.491 eV. Energy above the relaxed shape: 1.443 eV

# CS/C=C/c1cccc(N)c1

atom  x (Å)   y (Å)   z (Å)   x0 (Å)  y0 (Å)  z0 (Å)  Fx (eV/Å)  Fy (eV/Å)  Fz (eV/Å)  work (eV)
C1    -1.666  -2.266  3.803   -1.677  -2.279  3.781   -0.258     -0.747     -0.513     0.012
S2    -0.655  -2.887  2.452   -0.661  -2.865  2.414   0.065      0.862      -0.815     0.025
C3    -0.731  -1.474  1.343   -0.746  -1.470  1.369   -1.190     -1.100     1.749      0.029
C4    0.254   -1.137  0.541   0.248   -1.132  0.534   0.264      -0.008     -0.291     0.000
C5    0.181   -0.076  -0.414  0.204   -0.049  -0.451  1.336      2.353      -2.927     0.101
C6    -0.983  0.643   -0.816  -0.977  0.619   -0.797  0.423      -2.596     2.398      0.055
C7    -0.925  1.665   -1.697  -0.937  1.651   -1.723  -0.339     1.060      -1.592     0.015
C8    0.259   2.024   -2.353  0.258   2.032   -2.323  -0.809     -0.338     0.694      0.009
C9    1.413   1.315   -2.026  1.441   1.372   -1.994  1.560      2.208      -1.430     0.062
N10   2.655   1.700   -2.609  2.641   1.698   -2.631  -2.354     0.247      -1.173     0.029
C11   1.403   0.327   -1.110  1.399   0.334   -1.061  -2.608     -2.022     2.667      0.063
H12   -2.657  -2.023  3.456   -2.672  -2.011  3.429   -0.304     0.149      -0.201     0.006
H13   -1.227  -1.421  4.277   -1.214  -1.429  4.276   0.399      0.491      0.467      0.000
H14   -1.763  -3.117  4.462   -1.762  -3.102  4.486   0.065      0.031      0.399      0.005
H15   -1.669  -0.926  1.375   -1.681  -0.923  1.390   0.066      -0.089     -0.004     -0.001
H16   1.161   -1.696  0.593   1.177   -1.691  0.587   0.610      -0.243     -0.032     0.004
H17   -1.906  0.292   -0.343  -1.921  0.324   -0.363  0.051      0.543      -0.427     0.013
H18   -1.866  2.146   -1.966  -1.850  2.163   -1.992  0.346      0.107      0.050      0.003
H19   0.247   2.857   -3.037  0.273   2.830   -3.053  0.221      -0.037     -0.141     0.005
H20   2.675   2.641   -2.973  2.680   2.644   -2.971  0.018      -0.177     0.144      0.000
H21   3.444   1.465   -2.103  3.464   1.470   -2.099  1.564      -0.434     1.075      0.017
H22   2.281   -0.168  -0.775  2.314   -0.186  -0.807  0.873      -0.258     -0.097     0.018

Sum of the work: 0.472 eV. Energy above the relaxed shape: 0.471 eV

# CC(=O)/N=C/c1ccc(Cl)cc1

atom  x (Å)   y (Å)   z (Å)   x0 (Å)  y0 (Å)  z0 (Å)  Fx (eV/Å)  Fy (eV/Å)  Fz (eV/Å)  work (eV)
C1    3.379   -2.150  -0.091  3.379   -2.150  -0.091  0.168      -3.785     -0.207     0.000
C2    2.737   -0.938  0.043   2.879   -0.742  0.030   6.390      11.088     -0.499     1.544
O3    3.585   0.236   -0.031  3.585   0.236   -0.031  -3.746     -5.538     0.347      0.000
N4    1.484   -0.667  0.291   1.484   -0.667  0.291   -3.004     -1.242     0.351      0.000
C5    0.870   0.289   -0.292  0.870   0.289   -0.292  -0.159     0.306      -0.127     0.000
C6    -0.556  0.546   -0.091  -0.556  0.546   -0.091  0.236      0.020      0.269      0.000
C7    -1.322  -0.251  0.765   -1.322  -0.251  0.765   -0.040     -0.020     0.035      0.000
C8    -2.668  0.014   0.948   -2.668  0.014   0.948   0.029      -0.025     0.001      0.000
C9    -3.249  1.083   0.268   -3.249  1.083   0.268   -0.037     0.012      0.010      0.000
Cl10  -4.929  1.414   0.498   -4.929  1.414   0.498   0.020      -0.006     -0.008     0.000
C11   -2.508  1.885   -0.588  -2.508  1.885   -0.588  0.021      -0.007     -0.010     0.000
C12   -1.158  1.609   -0.762  -1.158  1.609   -0.762  0.014      0.074      -0.063     0.000
H13   3.217   -2.666  0.854   3.217   -2.666  0.854   0.101      -0.505     0.008      0.000
H14   2.806   -2.683  -0.850  2.806   -2.683  -0.850  0.162      -0.637     -0.049     0.000
H15   4.435   -2.149  -0.341  4.435   -2.149  -0.341  -0.211     0.531      0.055      0.000
H16   1.402   0.962   -0.970  1.402   0.962   -0.970  0.058      -0.255     -0.123     0.000
H17   -0.846  -1.073  1.279   -0.846  -1.073  1.279   -0.012     -0.002     -0.004     0.000
H18   -3.273  -0.592  1.606   -3.273  -0.592  1.606   0.003      0.001      0.002      0.000
H19   -2.982  2.707   -1.102  -2.982  2.707   -1.102  0.010      -0.007     0.000      0.000
H20   -0.566  2.227   -1.424  -0.566  2.227   -1.424  -0.006     -0.004     0.010      0.000

Sum of the work: 1.544 eV. Energy above the relaxed shape: 1.829 eV

# C=CC/C=C/C=C/C=C/C(C)=O

atom  x (Å)   y (Å)   z (Å)   x0 (Å)  y0 (Å)  z0 (Å)  Fx (eV/Å)  Fy (eV/Å)  Fz (eV/Å)  work (eV)
C1    1.229   3.758   4.231   1.229   3.758   4.231   -0.005     0.004      -0.006     0.000
C2    0.437   3.315   3.257   0.437   3.315   3.257   0.008      0.001      0.015      0.000
C3    -0.276  1.993   3.280   -0.276  1.993   3.280   -0.023     0.018      -0.004     0.000
C4    0.193   1.097   2.174   0.193   1.097   2.174   -0.033     0.001      -0.003     0.000
C5    -0.584  0.657   1.173   -0.584  0.657   1.173   0.013      0.002      0.006      0.000
C6    -0.104  -0.196  0.109   -0.104  -0.196  0.109   -0.009     -0.014     -0.031     0.000
C7    -0.872  -0.642  -0.906  -0.872  -0.642  -0.906  -0.029     0.055      0.072      0.000
C8    -0.368  -1.497  -1.953  -0.368  -1.497  -1.953  0.034      -0.295     -0.403     0.000
C9    -1.118  -1.953  -2.973  -1.118  -1.953  -2.973  -0.610     -0.394     -0.873     0.000
C10   -0.712  -2.876  -4.152  -0.621  -2.833  -4.045  11.802     5.496      13.683     1.387
C11   0.822   -3.276  -4.026  0.822   -3.276  -4.026  -0.842     -0.211     -0.725     0.000
O12   -1.375  -3.192  -4.933  -1.375  -3.192  -4.933  -10.103    -4.792     -11.850    0.000
H13   1.395   3.174   5.127   1.395   3.174   5.127   0.001      -0.006     0.004      0.000
H14   1.727   4.713   4.161   1.727   4.713   4.161   0.001      -0.001     0.000      0.000
H15   0.293   3.919   2.368   0.293   3.919   2.368   -0.001     0.002      -0.010     0.000
H16   -0.101  1.514   4.246   -0.101  1.514   4.246   0.006      -0.004     0.011      0.000
H17   -1.353  2.149   3.181   -1.353  2.149   3.181   0.018      -0.004     -0.003     0.000
H18   1.240   0.815   2.190   1.240   0.815   2.190   0.013      -0.004     0.002      0.000
H19   -1.631  0.943   1.145   -1.631  0.943   1.145   0.002      0.000      0.001      0.000
H20   0.942   -0.486  0.143   0.942   -0.486  0.143   -0.003     0.002      0.002      0.000
H21   -1.918  -0.358  -0.950  -1.918  -0.358  -0.950  0.008      -0.003     -0.001     0.000
H22   0.678   -1.777  -1.888  0.678   -1.777  -1.888  0.021      0.001      0.002      0.000
H23   -2.165  -1.684  -3.054  -2.165  -1.684  -3.054  -0.139     0.194      0.226      0.000
H24   1.000   -3.920  -4.880  1.000   -3.920  -4.880  0.320      -0.129     -0.047     0.000
H25   1.488   -2.415  -4.071  1.488   -2.415  -4.071  -0.222     0.057      -0.047     0.000
H26   1.043   -3.819  -3.107  1.043   -3.819  -3.107  -0.230     0.028      -0.018     0.000

Sum of the work: 1.387 eV. Energy above the relaxed shape: 1.195 eV

# CCN(CN)C(=O)O

atom  x (Å)   y (Å)   z (Å)   x0 (Å)  y0 (Å)  z0 (Å)  Fx (eV/Å)  Fy (eV/Å)  Fz (eV/Å)  work (eV)
C1    0.259   -1.958  -0.290  0.259   -1.958  -0.290  0.039      0.026      -0.109     0.000
C2    -0.890  -1.029  0.071   -0.890  -1.029  0.071   2.494      1.696      -5.431     0.000
N3    -0.486  0.366   0.167   -0.486  0.366   0.167   0.044      0.098      -0.086     0.000
C4    -0.256  1.143   -1.055  -0.256  1.143   -1.055  0.013      -0.019     0.025      0.000
N5    1.116   1.404   -1.406  1.116   1.404   -1.406  -0.024     0.027      -0.002     0.000
C6    -0.121  0.953   1.324   -0.121  0.953   1.324   -0.022     -0.031     -0.073     0.000
O7    0.304   2.088   1.421   0.304   2.088   1.421   0.012      0.027      0.021      0.000
O8    -0.271  0.143   2.403   -0.271  0.143   2.403   -0.011     -0.031     -0.003     0.000
H9    -0.092  -2.986  -0.354  -0.092  -2.986  -0.354  0.000      -0.014     0.005      0.000
H10   0.691   -1.692  -1.255  0.691   -1.692  -1.255  0.004      -0.021     0.017      0.000
H11   1.041   -1.906  0.466   1.041   -1.906  0.466   0.000      0.003      0.011      0.000
H12   -1.278  -1.286  0.904   -1.331  -1.321  1.018   -2.606     -1.760     5.697      0.425
H13   -1.673  -1.088  -0.686  -1.673  -1.088  -0.686  0.049      0.020      -0.064     0.000
H14   -0.733  0.587   -1.859  -0.733  0.587   -1.859  -0.009     0.000      -0.008     0.000
H15   -0.760  2.099   -0.944  -0.760  2.099   -0.944  0.005      0.007      -0.004     0.000
H16   1.542   1.966   -0.681  1.542   1.966   -0.681  0.013      0.006      0.006      0.000
H17   1.644   0.548   -1.491  1.644   0.548   -1.491  0.008      -0.023     0.001      0.000
H18   0.015   0.682   3.149   0.015   0.682   3.149   -0.009     -0.012     -0.003     0.000

Sum of the work: 0.425 eV. Energy above the relaxed shape: 0.372 eV

# O=C(O)/C=[O+]/[O-]

atom  x (Å)   y (Å)   z (Å)   x0 (Å)  y0 (Å)  z0 (Å)  Fx (eV/Å)  Fy (eV/Å)  Fz (eV/Å)  work (eV)
O1    -0.463  -0.754  -1.774  -0.450  -0.749  -1.757  0.584      1.948      2.703      0.032
C2    -0.340  -0.014  -0.766  -0.343  -0.048  -0.784  0.079      -3.541     -2.243     0.080
O3    -0.894  1.146   -0.636  -0.883  1.168   -0.648  0.064      1.210      1.084      0.007
C4    0.410   -0.457  0.435   0.425   -0.483  0.388   0.135      -3.525     -4.305     0.148
O5    0.492   0.274   1.374   0.492   0.303   1.398   0.003      3.730      4.095      0.103
O6    1.196   -0.075  2.462   1.188   -0.105  2.450   0.064      -0.206     -0.064     0.003
H7    -1.309  1.334   -1.460  -1.357  1.351   -1.470  -0.746     0.400      -1.145     0.027
H8    0.944   -1.403  0.450   0.927   -1.437  0.425   -0.181     -0.015     -0.128     0.003

Sum of the work: 0.404 eV. Energy above the relaxed shape: 0.382 eV